Computed bonds broken and formed (gas phase, 298.15 K, bond dissociation enthalpies in kcal/mol, ±0.5 kcal/mol)

O=CCCCS + ClCl → O=CCCCl + SCCl: ΔH -18.4 kcal/mol
  broken: C-C in O=CCCCS 83.7, Cl-Cl in ClCl 57.8
  formed: C-Cl in O=CCCCl 83.9, C-Cl in SCCl 76.0